Heats of reaction (calculated, isolated molecules, 298.15 K, machine-learned potential, ±0.7 kcal/mol)

reaction,heat of reaction (kcal/mol),Gibbs energy of reaction (kcal/mol),log10 K
CNC(C1Cc2[nH]ncc2SC(C#N)C1)S(C)(=O)=O + chlorine (ClCl) → CS(=O)(=O)C(NCCl)C1Cc2[nH]ncc2SC(C#N)C1 + hydrogen chloride (Cl),-28.2,-27.8,20.4
C=CC1CCC(S)C(O)C1 + hydrogen bromide (Br) → OC1CC(CCBr)CCC1S,-15.8,-5.1,3.7
C#Cc1cnc(CN)nc1 + chlorine (ClCl) → C#Cc1cnc(CN)nc1Cl + hydrogen chloride (Cl),-30.1,-29.5,21.6
COC(=O)c1ccc(C=O)o1 + chlorine (ClCl) → COC(=O)c1oc(C=O)cc1Cl + hydrogen chloride (Cl),-23.8,-23.3,17.1